## Geometry, calculated (gas phase, Å, at the energy minimum)

### O=C(Nc1cnsc1)N1CC[C@@H]2CCC[C@@H](O)C[C@@H]21, C13H19N3O2S

38
O=C(Nc1cnsc1)N1CC[C@@H]2CCC[C@@H](O)C[C@@H]21
H -2.2425 0.3112 1.6277
H 2.5852 3.8451 -0.5193
C -3.1905 -2.8123 -0.2153
H -5.2550 -1.9894 -0.1926
C -1.1388 -1.4872 0.0425
O 3.5957 0.0836 -0.0432
C 2.8021 0.4301 -1.1793
C -0.3546 1.3322 2.0026
H 0.3551 2.5556 -0.5524
H -1.6360 -4.3565 -0.3990
N -0.6868 -0.2266 0.3061
H -0.5972 2.3247 2.3783
C -1.4246 0.7723 1.0760
H 0.7275 0.5288 -1.7168
C 2.4824 2.8028 -0.2113
H 1.2847 -1.0930 -1.3769
C 2.9234 1.9307 -1.3798
H 3.2293 -0.0425 -2.0697
H -3.0711 -0.7867 0.0503
H 3.9657 2.1569 -1.6114
S -3.9594 -5.1465 -0.6667
O -0.3945 -2.4257 -0.1979
C 0.7721 -0.0054 0.3635
H 2.3379 2.1856 -2.2672
H 0.7740 3.4260 0.9067
H 1.2105 -0.8140 0.9517
C -2.6706 -4.0681 -0.4048
N -5.1526 -4.0257 -0.5427
N -2.5150 -1.6217 0.0560
H 3.1688 2.6564 0.6250
C 1.0568 2.5714 0.2876
H 3.6294 -0.8732 0.0190
C 0.9149 1.3132 1.1460
C 1.3585 -0.0572 -1.0451
H -0.2394 0.6600 2.8537
H 1.7995 1.2467 1.7790
H -1.8356 1.5491 0.4251
C -4.6092 -2.8509 -0.3052

Rotational constants (GHz): 0.924, 0.146, 0.133

### O=C(Nc1cnsc1)N1CC[C@@H]2CCC[C@H](O)C[C@H]21, C13H19N3O2S

38
O=C(Nc1cnsc1)N1CC[C@@H]2CCC[C@H](O)C[C@H]21
C 0.0341 4.7353 -0.1482
C 0.8046 -1.7337 -0.9630
S -0.8650 6.0229 0.5067
H -2.1651 3.0586 1.6942
H 0.0706 -3.7180 -1.3011
H 0.0619 -3.3601 1.4798
O 1.6377 2.7480 -1.3437
C -0.5333 -1.3587 1.9742
C 0.6028 -0.6116 1.3049
H 3.1392 -0.1793 -1.4097
C 2.1519 0.0530 -1.8150
H 0.8629 4.8601 -0.8203
C -1.3859 -2.7575 -0.0305
H -0.8697 -2.4706 -2.0844
C 1.4231 -1.2080 -2.2591
N 1.2775 0.5760 -0.7673
O -1.6621 -0.4838 1.8692
H 2.0782 -1.9319 -2.7409
H 0.6281 -0.9443 -2.9599
C -0.3475 -2.7196 -1.1573
H -0.6332 -0.2166 -0.4204
N -1.8987 5.0891 1.3780
C -0.8386 -2.7442 1.3995
H -2.4103 -0.8872 2.3141
H -1.5785 -3.2066 2.0588
H 2.2716 0.8015 -2.5929
C -0.4875 3.5593 0.3292
C 0.9937 1.9133 -0.7271
C -1.5866 3.8239 1.1927
H -2.0732 -1.9172 -0.1371
N -0.0781 2.2513 0.0743
H 1.5477 -1.1253 1.4919
C 0.4130 -0.4584 -0.2033
H -0.2778 -1.4836 3.0308
H -1.9899 -3.6559 -0.1640
H 1.5965 -2.2196 -0.3845
H 0.6780 0.3677 1.7796
H -0.5919 1.5315 0.5519

Rotational constants (GHz): 0.626, 0.196, 0.159

### C#CC[C@@H](C#N)CC(F)F, C7H7F2N

17
C#CC[C@@H](C#N)CC(F)F
C -0.9653 0.0418 0.1108
N 0.5599 3.1370 0.0953
H -1.7687 1.5644 1.4680
C 0.5460 1.9809 0.1163
H -0.9861 -1.0468 0.0772
H 0.7871 0.3103 -2.0133
F -1.1461 -0.0475 2.4468
H 0.9722 0.1646 1.0304
C -1.7228 0.4843 1.3339
H -1.4809 0.4267 -0.7693
H 1.4309 -3.7450 -0.9987
F -2.9918 0.0095 1.2737
H 2.2760 0.3957 -1.0887
C 1.2707 -0.0242 -1.0944
C 1.3852 -2.6846 -1.0299
C 0.4888 0.5146 0.1176
C 1.3450 -1.4818 -1.0756

Rotational constants (GHz): 1.457, 0.933, 0.645